# Reaction energies (computed, gas phase, 298.15 K, machine-learned potential, ±3 kJ/mol)

reaction: type, reaction enthalpy (kJ/mol)
O=CC(C=O)Cc1ccc([N+](=O)[O-])cc1 + 3 [H][H] = Nc1ccc(CC(C=O)C=O)cc1 + 2 O: reduction of the nitro group with hydrogen, -459.3
O=CC(CB(O)O)C(=O)O + [H][H] = O=C(O)C(CO)CB(O)O: hydrogenation of the C=O bond, -74.5
O=CC(CC(=O)O)C1CO1 + ClCl = O=CC(Cl)(CC(=O)O)C1CO1 + Cl: chlorination of a saturated carbon, -114.4